Calculated positions (Å), relaxed molecules. Atoms in the order of the SMILES, hydrogens last

# CO/C(C)=C\c1ccco1

atom x y z
C1 -1.07 0.02 -2.54
O2 -0.22 0.01 -1.40
C3 -0.36 1.01 -0.49
C4 -0.91 2.32 -0.95
C5 0.06 0.80 0.77
C6 0.60 -0.44 1.28
C7 0.93 -1.65 0.75
C8 1.43 -2.44 1.83
C9 1.38 -1.65 2.93
O10 0.88 -0.43 2.62
H11 -0.81 -0.85 -3.12
H12 -0.91 0.91 -3.15
H13 -2.12 -0.03 -2.24
H14 -1.93 2.24 -1.32
H15 -0.89 3.03 -0.13
H16 -0.30 2.73 -1.77
H17 -0.01 1.61 1.47
H18 0.82 -1.93 -0.28
H19 1.79 -3.46 1.79
H20 1.64 -1.80 3.96

Bonds of each atom but hydrogen, with their lengths:
C1: O2 1.42, H11 1.08, H12 1.09, H13 1.09
O2: C1 1.42, C3 1.36
C3: O2 1.36, C4 1.49, C5 1.34
C4: C3 1.49, H14 1.09, H15 1.08, H16 1.10
C5: C3 1.34, C6 1.45, H17 1.07
C6: C5 1.45, C7 1.36, O10 1.37
C7: C6 1.36, C8 1.43, H18 1.07
C8: C7 1.43, C9 1.36, H19 1.08
C9: C8 1.36, O10 1.35, H20 1.07
O10: C6 1.37, C9 1.35

C3=C5 Z: O2 and C6 on the same side

# CC(=O)/C=C/C=N\N(C)C

atom x y z
C1 2.15 1.23 2.15
C2 2.46 -0.24 2.07
O3 3.26 -0.77 2.82
C4 1.76 -1.06 1.05
C5 0.86 -0.58 0.19
C6 0.23 -1.42 -0.82
N7 -0.73 -1.10 -1.60
N8 -1.29 0.19 -1.38
C9 -2.19 0.14 -0.23
C10 -2.04 0.54 -2.57
H11 1.10 1.39 2.39
H12 2.34 1.72 1.20
H13 2.77 1.68 2.92
H14 2.04 -2.11 1.05
H15 0.58 0.47 0.19
H16 0.64 -2.42 -0.97
H17 -2.65 1.12 -0.11
H18 -2.98 -0.61 -0.38
H19 -1.65 -0.11 0.68
H20 -1.37 0.54 -3.43
H21 -2.86 -0.15 -2.76
H22 -2.44 1.55 -2.45

Bonds of each atom but hydrogen, with their lengths:
C1: C2 1.50, H11 1.09, H12 1.09, H13 1.09
C2: C1 1.50, O3 1.22, C4 1.48
O3: C2 1.22
C4: C2 1.48, C5 1.33, H14 1.09
C5: C4 1.33, C6 1.46, H15 1.09
C6: C5 1.46, N7 1.28, H16 1.09
N7: C6 1.28, N8 1.42
N8: N7 1.42, C9 1.46, C10 1.45
C9: N8 1.46, H17 1.09, H18 1.10, H19 1.09
C10: N8 1.45, H20 1.09, H21 1.09, H22 1.09

C4=C5 E: C2 and C6 on opposite sides
C6=N7 Z: C5 and N8 on the same side

# C=C[C@H](O/C=C/S)c1ccccc1

atom x y z
C1 2.68 -1.58 0.31
C2 1.46 -2.11 0.21
C3 0.17 -1.34 0.22
O4 -0.57 -1.84 -0.90
C5 -1.89 -1.56 -0.95
C6 -2.60 -0.82 -0.09
S7 -4.35 -0.75 -0.28
C8 0.36 0.16 0.15
C9 0.58 0.79 -1.07
C10 0.79 2.16 -1.11
C11 0.80 2.91 0.06
C12 0.59 2.28 1.28
C13 0.37 0.90 1.32
H14 2.82 -0.52 0.39
H15 3.55 -2.21 0.33
H16 1.33 -3.19 0.14
H17 -0.39 -1.59 1.13
H18 -2.36 -2.04 -1.80
H19 -2.16 -0.31 0.75
H20 -4.45 0.55 -0.56
H21 0.57 0.21 -1.98
H22 0.95 2.65 -2.06
H23 0.96 3.98 0.03
H24 0.59 2.85 2.20
H25 0.20 0.41 2.27

Bonds of each atom but hydrogen, with their lengths:
C1: C2 1.33, H14 1.07, H15 1.07
C2: C1 1.33, C3 1.50, H16 1.09
C3: C2 1.50, O4 1.43, C8 1.51, H17 1.10
O4: C3 1.43, C5 1.35
C5: O4 1.35, C6 1.34, H18 1.08
C6: C5 1.34, S7 1.76, H19 1.08
S7: C6 1.76, H20 1.33
C8: C3 1.51, C9 1.39, C13 1.38
C9: C8 1.39, C10 1.39, H21 1.08
C10: C9 1.39, C11 1.39, H22 1.08
C11: C10 1.39, C12 1.39, H23 1.08
C12: C11 1.39, C13 1.40, H24 1.08
C13: C8 1.38, C12 1.40, H25 1.08

C3 [C@H]: H17, O4, C8 anticlockwise seen from C2
C5=C6 E: O4 and S7 on opposite sides

# C#CCl

atom x y z
C1 0.43 -0.46 -0.40
C2 -0.27 0.28 0.25
Cl3 -1.21 1.28 1.12
H4 1.05 -1.11 -0.97

Bonds of each atom but hydrogen, with their lengths:
C1: C2 1.21, H4 1.06
C2: C1 1.21, Cl3 1.62
Cl3: C2 1.62

# N#CCCC(=O)/N=C/N

atom x y z
N1 -3.06 -2.95 -1.81
C2 -2.34 -2.05 -1.76
C3 -1.41 -0.92 -1.67
C4 -0.77 -0.84 -0.28
C5 0.20 0.30 -0.19
O6 0.41 1.05 -1.13
N7 0.81 0.38 1.07
C8 1.57 1.41 1.23
N9 2.25 1.62 2.36
H10 -0.64 -1.03 -2.43
H11 -1.95 -0.01 -1.89
H12 -0.24 -1.76 -0.04
H13 -1.53 -0.72 0.49
H14 1.71 2.15 0.44
H15 2.83 2.42 2.47
H16 2.16 0.96 3.11

Bonds of each atom but hydrogen, with their lengths:
N1: C2 1.15
C2: N1 1.15, C3 1.47
C3: C2 1.47, C4 1.53, H10 1.09, H11 1.08
C4: C3 1.53, C5 1.50, H12 1.09, H13 1.09
C5: C4 1.50, O6 1.22, N7 1.40
O6: C5 1.22
N7: C5 1.40, C8 1.29
C8: N7 1.29, N9 1.34, H14 1.09
N9: C8 1.34, H15 0.99, H16 1.00

N7=C8 E: C5 and N9 on opposite sides

# C/N=C(\Cc1cccs1)c1ccco1

atom x y z
C1 -1.42 2.53 -0.58
N2 -1.55 1.40 0.32
C3 -1.12 0.26 -0.03
C4 -0.45 -0.07 -1.35
C5 1.04 0.09 -1.26
C6 1.77 0.78 -0.33
C7 3.17 0.74 -0.59
C8 3.48 0.03 -1.71
S9 2.07 -0.61 -2.45
C10 -1.24 -0.83 0.93
C11 -1.68 -0.87 2.22
C12 -1.54 -2.22 2.65
C13 -1.03 -2.90 1.59
O14 -0.84 -2.07 0.54
H15 -1.38 3.44 0.01
H16 -2.30 2.59 -1.23
H17 -0.52 2.49 -1.21
H18 -0.69 -1.10 -1.62
H19 -0.86 0.57 -2.13
H20 1.31 1.29 0.51
H21 3.91 1.22 0.04
H22 4.45 -0.17 -2.13
H23 -2.04 -0.03 2.78
H24 -1.78 -2.64 3.61
H25 -0.75 -3.93 1.44

Bonds of each atom but hydrogen, with their lengths:
C1: N2 1.45, H15 1.09, H16 1.10, H17 1.10
N2: C1 1.45, C3 1.27
C3: N2 1.27, C4 1.52, C10 1.46
C4: C3 1.52, C5 1.50, H18 1.09, H19 1.09
C5: C4 1.50, C6 1.37, S9 1.72
C6: C5 1.37, C7 1.42, H20 1.09
C7: C6 1.42, C8 1.36, H21 1.08
C8: C7 1.36, S9 1.72, H22 1.08
S9: C5 1.72, C8 1.72
C10: C3 1.46, C11 1.36, O14 1.36
C11: C10 1.36, C12 1.42, H23 1.07
C12: C11 1.42, C13 1.36, H24 1.07
C13: C12 1.36, O14 1.35, H25 1.08
O14: C10 1.36, C13 1.35

N2=C3 E: C1 and C10 on opposite sides